Distorted molecules: calculated positions (Å) and forces (kcal/mol/Å, ±0.2); atoms in the order of the SMILES, hydrogens last

**FC(F)CCCC(F)(F)F**

Energy above the relaxed shape: 16.4 kcal/mol

F1: at (-2.764, 0.662, -0.934); force (0.0, -0.1, 0.1)
C2: at (-2.021, 1.535, -0.200); force (-0.4, 0.0, 0.5)
F3: at (-1.437, 2.392, -1.081); force (0.0, 0.2, 0.0)
C4: at (-0.973, 0.798, 0.588); force (-0.9, 0.9, -1.0)
C5: at (-0.027, -0.001, -0.296); force (-0.3, 0.5, 3.3)
C6: at (1.010, -0.733, 0.544); force (-12.5, 8.9, -8.5)
C7: at (1.966, -1.535, -0.292); force (-133.1, 92.3, -94.6)
F8: at (2.636, -0.768, -1.163); force (0.2, 17.6, -20.7)
F9: at (2.768, -2.081, 0.377); force (164.9, -112.2, 140.0)
F10: at (1.337, -2.479, -1.004); force (-18.7, -7.2, -18.6)
H11: at (-2.708, 2.112, 0.418); force (0.0, 0.1, -0.1)
H12: at (-0.424, 1.538, 1.172); force (0.1, -0.1, 0.1)
H13: at (-1.491, 0.146, 1.293); force (-0.1, -0.3, 0.1)
H14: at (0.473, 0.669, -0.993); force (0.3, 0.0, -0.1)
H15: at (-0.594, -0.718, -0.886); force (0.0, -0.2, 0.1)
H16: at (0.535, -1.428, 1.236); force (-0.2, -0.4, 0.0)
H17: at (1.606, -0.033, 1.130); force (0.5, 0.1, -0.4)

**CCCCN**

Energy above the relaxed shape: 99.9 kcal/mol

C1: at (-1.822, 0.740, 1.294); force (7.4, -103.9, 3.7)
C2: at (-1.118, -0.229, 0.236); force (28.0, 57.4, 37.4)
C3: at (0.380, 0.154, -0.071); force (-196.0, 234.8, 319.3)
C4: at (0.992, -0.513, -0.890); force (143.1, -305.8, -337.0)
N5: at (2.372, -0.456, -1.241); force (94.1, 114.8, 23.4)
H6: at (-2.804, 0.227, 1.463); force (8.7, 29.5, -6.8)
H7: at (-1.801, 1.764, 1.133); force (-8.9, 38.8, -19.8)
H8: at (-1.324, 0.565, 2.232); force (9.4, 2.4, 12.9)
H9: at (-1.679, -0.148, -0.620); force (-28.3, -1.1, -53.2)
H10: at (-1.194, -1.232, 0.599); force (3.7, -14.1, 5.4)
H11: at (0.456, 1.270, -0.207); force (-7.7, -16.0, -8.3)
H12: at (0.803, 0.101, 0.984); force (3.1, -4.2, -20.4)
H13: at (0.973, -1.708, -0.721); force (-17.3, 50.0, 2.1)
H14: at (0.512, -0.485, -2.041); force (13.1, 1.3, 62.3)
H15: at (2.563, 0.726, -1.660); force (-7.9, -99.1, 42.8)
H16: at (3.016, -0.548, -0.303); force (-44.7, 15.0, -63.6)